**Computed geometry (gas phase, Å, at the energy minimum)**

14
C3H6BrNO2S
H -1.550 -1.546 0.237
O 0.494 0.626 -1.045
N -1.021 -1.534 -1.770
S 1.934 1.641 1.729
H -1.301 -2.477 -1.986
H 0.040 2.447 0.498
Br 0.722 -2.560 0.322
H -0.323 2.107 2.215
H -0.272 -1.224 -2.373
H 2.356 1.564 0.463
C -0.717 -1.341 -0.422
O -0.416 0.499 1.013
C 0.191 1.762 1.325
C -0.138 0.036 -0.208

Structure: N[C@@H](Br)C(=O)OCS

29
C11H13NO4
H 0.239 -1.468 -2.958
C 1.037 1.945 0.341
C 0.677 0.811 -1.821
C -0.998 -1.340 0.259
O -0.175 1.004 -2.649
H 1.233 0.984 1.927
C -0.375 -2.249 1.117
H -0.701 -0.592 4.057
C -0.265 -1.981 2.474
H -1.996 0.552 0.138
H -1.709 -0.853 -1.693
C 0.323 -1.518 -1.874
H 0.222 -2.693 3.126
H -1.464 -2.576 -1.438
N 1.234 3.229 -1.700
O 1.079 -0.388 -1.402
H 2.511 1.642 -1.155
C -1.055 -1.586 -1.226
C 1.459 1.929 -1.121
H 0.465 3.667 -1.207
O 1.664 1.013 1.061
C -1.413 0.109 2.155
H 0.934 -2.370 -1.591
C -0.782 -0.797 2.998
H 0.033 -3.170 0.719
H -1.814 1.033 2.548
C -1.518 -0.164 0.793
O 0.215 2.703 0.784
H 0.940 3.122 -2.661

Structure: N[C@@H](C(=O)O)C(=O)OCCc1ccccc1

16
C4H6ClNO4
H 1.708 -2.636 0.538
N 0.173 1.836 0.349
H -1.734 1.220 -0.238
C 0.797 -2.220 0.944
O -0.728 -0.168 -2.462
O -1.607 -1.101 0.778
H 0.501 2.367 -1.498
H -0.268 2.246 1.159
O 0.311 1.799 -2.268
O 0.604 -0.977 0.318
H 1.028 1.388 0.654
Cl 1.028 -2.009 2.693
C -0.674 -0.511 0.322
C -0.705 0.870 -0.299
C -0.371 0.759 -1.793
H -0.063 -2.863 0.802

Structure: N[C@@H](C(=O)O)C(=O)OCCl

17
C4H7NO4S
O -0.252 -1.243 -0.631
O 2.294 0.122 -0.060
H -1.262 2.140 0.448
H 1.174 -3.222 0.973
O 1.884 2.200 0.644
C 1.561 1.064 0.034
H -1.842 -2.323 0.149
S -0.004 -2.876 1.504
C -0.640 -0.110 -0.050
H 0.267 0.974 -1.645
C 0.134 1.088 -0.571
H -0.615 -3.208 -0.802
N -0.538 2.333 -0.236
H 1.093 2.772 0.547
O -1.496 -0.019 0.792
H -0.975 2.750 -1.044
C -0.782 -2.444 -0.053

Structure: N[C@@H](C(=O)O)C(=O)OCS

23
C7H11NO4
C -1.299 -0.179 0.561
C 2.905 0.335 0.400
H -2.455 -1.694 1.260
C 2.157 0.235 1.710
H 4.639 0.158 -0.269
O 0.776 0.461 1.514
H -1.615 -2.073 -0.068
H -3.323 0.387 -1.232
C -1.299 0.059 -2.046
H 2.344 -0.742 2.150
O 2.424 0.626 -0.657
C -1.210 0.685 -0.687
H 2.511 1.011 2.382
H -0.659 0.456 -2.818
H -0.519 1.510 -0.592
H -1.485 -1.003 -2.104
C -2.427 0.911 -1.528
O 0.628 -1.636 0.717
H -1.702 0.430 1.372
H -2.567 1.892 -1.954
N -2.154 -1.333 0.365
O 4.210 0.072 0.592
C 0.119 -0.568 0.932

Structure: N[C@@H](C(=O)OCC(=O)O)C1CC1